Enthalpies of isomers (computed, isolated molecules, 298.15 K):

**C6H15N3S (±0.5 kcal/mol)**

isomer: ΔH relative to the lowest isomer listed (kcal/mol)
CC(C)(C)NC(=S)NCN: 0.0
NC[C@H]1CSCN(CN)C1: 20.8
CC(C)NC(=S)NN(C)C: 25.0
CSN1CCN(CN)CC1: 31.4
CN(C)N1CCN(S)CC1: 57.1

**C5H10BrNO (±0.4 kcal/mol)**

C=C(C)C[C@](N)(O)Br: 0.0
C=CCC[C@](N)(O)Br: 1.8
CN(C)/C=C/[C@H](O)Br: 16.8
CN(C)C/C(O)=C/Br: 18.8
CN(C)[C@H](O)/C=C\Br: 22.4
CC(C)C/C(Br)=N/O: 26.9

**C5H7NO2 (±0.18 kcal/mol)**

O=CC/C=N/CC=O: 0.0
O=CC/C=N\CC=O: 3.2

**C10H11BrN2 (±0.6 kcal/mol)**

Cc1ccc([C@](N)(C#N)CBr)cc1: 0.0
N#CCCC[C@H](Br)c1ccncc1: 2.4

**C4H10O3S (±0.4 kcal/mol)**

CC(C)CS(=O)(=O)O: 0.0
COCC(O)(O)SC: 17.2
C[C@H](O)[C@@H](O)[S@@](C)=O: 20.2

**C7H8B3ClF3N3O7 (±0.3 kcal/mol)**

OB(O)OB(O)[C@]1(F)c2onnc2N(/C=C(\Cl)B(O)O)[C@H]1C(F)F: 0.0
OB(O)OB(O)[C@]1(F)c2onnc2N(/C=C(\Cl)B(O)O)[C@@H]1C(F)F: 0.5
OB(O)OB(O)[C@]1(F)c2onnc2N(/C=C(/Cl)B(O)O)[C@@H]1C(F)F: 3.6
OB(O)OB(O)[C@]1(F)c2onnc2N(/C=C(/Cl)B(O)O)[C@H]1C(F)F: 4.2

**C8H8ClN3O (±0.6 kcal/mol)**

OCCc1ccc(Cl)c2n[nH]nc12: 0.0
COc1cc(Cl)c2[nH]nnc2c1C: 5.9
CNc1cc(C#N)c(Cl)c(NO)c1: 22.8

**C5H9F3N2 (±0.5 kcal/mol)**

FC(F)(F)N1CCCNC1: 0.0
FC(F)(F)[C@H]1CCNCN1: 0.9
FC(F)(F)C1CNCNC1: 1.1
FC(F)(F)C1NCCCN1: 1.6